Calculated reaction thermochemistry (gas phase, 298.15 K, from a machine-learned potential, ±3 kJ/mol)

reaction	ΔH (kJ/mol)	ΔG (kJ/mol)
CCCC=COC(C)=O + C=CC=C → CCCC1CC=CCC1OC(C)=O	-172	-111
CCCC=COC(C)=O + O → CCCCC(O)OC(C)=O	-78	-30